Calculated geometry and vibrations of CO[C@@H]1N[C@@H]2CS[C@H](Cl)CCC[C@@H]2[C@H]1[C@@H](O)c1ncn[nH]1, C13H21ClN4O2S (isolated molecules, Å, at the energy minimum)

Harmonic vibrations (cm^-1): 24, 44, 46, 59, 87, 104, 118, 138, 143, 158, 182, 200, 222, 226, 243, 270, 281, 309, 315, 319, 350, 373, 416, 440, 471, 482, 506, 555, 607, 624, 648, 664, 674, 711, 717, 726, 752, 768, 788, 823, 849, 862, 878, 905, 921, 941, 965, 978, 993, 1013, 1024, 1040, 1059, 1065, 1086, 1097, 1115, 1118, 1120, 1145, 1150, 1166, 1179, 1189, 1206, 1216, 1222, 1231, 1253, 1258, 1259, 1276, 1281, 1292, 1300, 1306, 1325, 1328, 1341, 1356, 1358, 1378, 1386, 1390, 1404, 1414, 1420, 1435, 1452, 1462, 1472, 1480, 1487, 1500, 1503, 1516, 1518, 1520, 1586, 3006, 3010, 3030, 3033, 3035, 3044, 3045, 3058, 3064, 3076, 3078, 3091, 3100, 3104, 3105, 3143, 3149, 3271, 3533, 3586, 3671
Zero-point energy: 926 kJ/mol
Entropy at 298.15 K (vibrations below 60 cm^-1 counted as 60): 604.9 J/(mol K)
Rotational constants (GHz): 0.574, 0.140, 0.136

42
CO[C@@H]1N[C@@H]2CS[C@H](Cl)CCC[C@@H]2[C@H]1[C@@H](O)c1ncn[nH]1 C13H21ClN4O2S
C 2.1585 1.2087 1.9592
O 1.6224 -0.0131 1.4799
C 0.2105 -0.0565 1.5948
N -0.2820 -1.3982 1.4414
C -0.2018 -1.7474 0.0113
C 1.2038 -2.2407 -0.3714
S 1.3489 -3.3564 -1.7942
C 1.8212 -2.3218 -3.1998
Cl 3.1796 -1.2092 -2.7983
C 0.6901 -1.5905 -3.9337
C -0.4510 -1.0979 -3.0615
C -0.0573 -0.0852 -1.9762
C -0.6947 -0.4273 -0.6407
C -0.4964 0.6604 0.4423
C -1.8396 1.2181 0.9114
O -2.6721 0.2234 1.4877
C -1.6393 2.3152 1.9115
N -0.8199 3.3480 1.8199
C -1.0402 4.0036 2.9934
N -1.9296 3.4444 3.7931
N -2.2999 2.3602 3.0748
H 1.7645 2.0677 1.4121
H 1.9290 1.3406 3.0203
H 3.2345 1.1535 1.8267
H -0.0669 0.3384 2.5792
H 0.1922 -2.0564 2.0469
H -0.9046 -2.5583 -0.1836
H 1.5676 -2.8621 0.4482
H 1.9220 -1.4324 -0.4787
H 2.2728 -3.0430 -3.8764
H 1.1314 -0.7719 -4.5040
H 0.2848 -2.3017 -4.6569
H -0.9078 -1.9715 -2.5928
H -1.2169 -0.6682 -3.7086
H 1.0249 -0.0296 -1.8621
H -0.3772 0.9165 -2.2698
H -1.7698 -0.5412 -0.8032
H 0.1064 1.4934 0.0830
H -2.3660 1.6324 0.0469
H -2.1183 -0.5587 1.6526
H -0.5310 4.9109 3.2663
H -2.9829 1.7038 3.4090